Bonds broken and formed, computed (gas phase, 298.15 K, bond dissociation enthalpies in kJ/mol, ±2 kJ/mol)

CCOC(=O)C(O)N(C)C + CCl -> C + CC(Cl)OC(=O)C(O)N(C)C; broken H-C in CCOC(=O)C(O)N(C)C 411, C-Cl in CCl 350; formed H-C in C 438, C-Cl in CC(Cl)OC(=O)C(O)N(C)C 348; ΔH 761 - 786 = -25 kJ/mol

C=CC(NC=CCC(C)=O)NC(C)=O + Br -> CC(=O)CC=CBr + C=CC(N)NC(C)=O; broken C-N in C=CC(NC=CCC(C)=O)NC(C)=O 426, Br-H in Br 365; formed C-Br in CC(=O)CC=CBr 341, N-H in C=CC(N)NC(C)=O 424; ΔH 791 - 765 = 26 kJ/mol

CCCC=NCCN + N -> CCCC=NCN + CN; broken C-C in CCCC=NCCN 302, N-H in N 449; formed C-N in CCCC=NCN 323, C-H in CN 388; ΔH 751 - 711 = 40 kJ/mol